Enthalpies of homolysis of c1nnc2ccoc2n1 (computed, gas phase, 298.15 K, from a machine-learned potential, ±2 kJ/mol)

{"bond": "C-H", "radicals_formed": "[c]1coc2ncnnc12 + [H]", "enthalpy_of_homolysis_kj_per_mol": 506.1}
{"bond": "C-H", "radicals_formed": "[c]1cc2nncnc2o1 + [H]", "enthalpy_of_homolysis_kj_per_mol": 501.8}
{"bond": "C-H", "radicals_formed": "[c]1nnc2ccoc2n1 + [H]", "enthalpy_of_homolysis_kj_per_mol": 464.8}